Bond strengths (calculated, gas phase, 298.15 K, machine-learned potential, ±0.5 kcal/mol)

**C1=C(Cc2ccccc2)CC1c1ccncc1**

bond,radicals formed,bond dissociation enthalpy (kcal/mol)
C-H,[CH](C1=CC(c2ccncc2)C1)c1ccccc1 + [H] (hydrogen atom),78.8
C-H,C1=C(Cc2ccccc2)C[C]1c1ccncc1 + [H] (hydrogen atom),81.8
C-C,[CH2]C1=CC(c2ccncc2)C1 + [c]1ccccc1 (phenyl radical),89.0
C-H,[CH]1C(Cc2ccccc2)=CC1c1ccncc1 + [H] (hydrogen atom),92.0
C-C,[C]1=CC(c2ccncc2)C1 + [CH2]c1ccccc1 (benzyl radical),93.1
C-C,[CH]1C=C(Cc2ccccc2)C1 + [c]1ccncc1,95.6
C-H,[c]1cc(C2C=C(Cc3ccccc3)C2)ccn1 + [H] (hydrogen atom),107.0
C-H,[C]1=C(Cc2ccccc2)CC1c1ccncc1 + [H] (hydrogen atom),111.9
C-H,[c]1cccc(CC2=CC(c3ccncc3)C2)c1 + [H] (hydrogen atom),112.6
C-H,[c]1ccccc1CC1=CC(c2ccncc2)C1 + [H] (hydrogen atom),112.7
C-H,[c]1ccc(CC2=CC(c3ccncc3)C2)cc1 + [H] (hydrogen atom),113.0
C-H,[c]1cnccc1C1C=C(Cc2ccccc2)C1 + [H] (hydrogen atom),113.1

**C1=C(c2ccco2)CC1**

bond,radicals formed,bond dissociation enthalpy (kcal/mol)
C-H,[CH]1C=C(c2ccco2)C1 + [H] (hydrogen atom),85.2
C-H,[CH]1CC=C1c1ccco1 + [H] (hydrogen atom),92.7
C-H,[C]1=C(c2ccco2)CC1 + [H] (hydrogen atom),112.8
C-H,[c]1ccc(C2=CCC2)o1 + [H] (hydrogen atom),119.7
C-H,[c]1coc(C2=CCC2)c1 + [H] (hydrogen atom),119.9
C-H,[c]1ccoc1C1=CCC1 + [H] (hydrogen atom),120.1
C-C,[C]1=CCC1 + [c]1ccco1,129.2

**C1=C(c2cccs2)CC1**

bond,radicals formed,bond dissociation enthalpy (kcal/mol)
C-H,[CH]1C=C(c2cccs2)C1 + [H] (hydrogen atom),85.1
C-H,[CH]1CC=C1c1cccs1 + [H] (hydrogen atom),92.7
C-H,[C]1=C(c2cccs2)CC1 + [H] (hydrogen atom),112.1
C-H,[c]1csc(C2=CCC2)c1 + [H] (hydrogen atom),115.5
C-H,[c]1ccsc1C1=CCC1 + [H] (hydrogen atom),115.8
C-H,[c]1ccc(C2=CCC2)s1 + [H] (hydrogen atom),117.5
C-C,[C]1=CCC1 + [c]1cccs1,125.9

**C1=C(c2cccs2)CC1C1CCC1**

bond,radicals formed,bond dissociation enthalpy (kcal/mol)
C-C,[CH]1C=C(c2cccs2)C1 + [CH]1CCC1,76.3
C-H,C1=C(c2cccs2)C[C]1C1CCC1 + [H] (hydrogen atom),82.6
C-H,[CH]1C(c2cccs2)=CC1C1CCC1 + [H] (hydrogen atom),92.7
C-H,C1=C(c2cccs2)CC1[C]1CCC1 + [H] (hydrogen atom),97.8
C-H,[CH]1CC(C2C=C(c3cccs3)C2)C1 + [H] (hydrogen atom),99.7
C-H,[CH]1CCC1C1C=C(c2cccs2)C1 + [H] (hydrogen atom),100.1
C-H,[C]1=C(c2cccs2)CC1C1CCC1 + [H] (hydrogen atom),111.6
C-H,[c]1csc(C2=CC(C3CCC3)C2)c1 + [H] (hydrogen atom),115.4
C-H,[c]1ccsc1C1=CC(C2CCC2)C1 + [H] (hydrogen atom),115.8
C-H,[c]1ccc(C2=CC(C3CCC3)C2)s1 + [H] (hydrogen atom),117.4
C-C,[C]1=CC(C2CCC2)C1 + [c]1cccs1,125.6

**C1=C(c2cccs2)CC1C1CO1**

bond,radicals formed,bond dissociation enthalpy (kcal/mol)
C-C,[CH]1C=C(c2cccs2)C1 + [CH]1CO1,81.9
C-H,C1=C(c2cccs2)C[C]1C1CO1 + [H] (hydrogen atom),82.7
C-H,[CH]1C(c2cccs2)=CC1C1CO1 + [H] (hydrogen atom),92.8
C-H,C1=C(c2cccs2)CC1[C]1CO1 + [H] (hydrogen atom),102.3
C-H,[CH]1OC1C1C=C(c2cccs2)C1 + [H] (hydrogen atom),103.7
C-H,[C]1=C(c2cccs2)CC1C1CO1 + [H] (hydrogen atom),112.3
C-H,[c]1csc(C2=CC(C3CO3)C2)c1 + [H] (hydrogen atom),115.6
C-H,[c]1ccsc1C1=CC(C2CO2)C1 + [H] (hydrogen atom),115.9
C-H,[c]1ccc(C2=CC(C3CO3)C2)s1 + [H] (hydrogen atom),117.5
C-C,[C]1=CC(C2CO2)C1 + [c]1cccs1,126.1

**C1=C(c2ccncc2)CC1**

bond,radicals formed,bond dissociation enthalpy (kcal/mol)
C-H,[CH]1C=C(c2ccncc2)C1 + [H] (hydrogen atom),86.1
C-H,[CH]1CC=C1c1ccncc1 + [H] (hydrogen atom),92.2
C-H,[c]1cc(C2=CCC2)ccn1 + [H] (hydrogen atom),107.2
C-H,[C]1=C(c2ccncc2)CC1 + [H] (hydrogen atom),111.7
C-H,[c]1cnccc1C1=CCC1 + [H] (hydrogen atom),113.6
C-C,[C]1=CCC1 + [c]1ccncc1,119.8

**C1=CC(C2CO2)C1**

bond,radicals formed,bond dissociation enthalpy (kcal/mol)
C-C,[CH]1C=CC1 + [CH]1CO1,87.4
C-H,C1=C[C](C2CO2)C1 + [H] (hydrogen atom),88.2
C-H,[CH]1C=CC1C1CO1 + [H] (hydrogen atom),91.0
C-H,C1=CC([C]2CO2)C1 + [H] (hydrogen atom),102.3
C-H,[CH]1OC1C1C=CC1 + [H] (hydrogen atom),103.6
C-H,[C]1=CC(C2CO2)C1 + [H] (hydrogen atom),111.6
C-H,[C]1=CCC1C1CO1 + [H] (hydrogen atom),111.7

**C1=CC(Oc2ccccc2)C1**

bond,radicals formed,bond dissociation enthalpy (kcal/mol)
C-O,[CH]1C=CC1 + [O]c1ccccc1 (phenoxy radical),59.8
C-H,C1=C[C](Oc2ccccc2)C1 + [H] (hydrogen atom),89.9
C-H,[CH]1C=CC1Oc1ccccc1 + [H] (hydrogen atom),92.1
C-O,[O]C1C=CC1 + [c]1ccccc1 (phenyl radical),101.1
C-H,[C]1=CC(Oc2ccccc2)C1 + [H] (hydrogen atom),112.1
C-H,[c]1cccc(OC2C=CC2)c1 + [H] (hydrogen atom),112.4
C-H,[C]1=CCC1Oc1ccccc1 + [H] (hydrogen atom),112.6
C-H,[c]1ccccc1OC1C=CC1 + [H] (hydrogen atom),112.6
C-H,[c]1ccc(OC2C=CC2)cc1 + [H] (hydrogen atom),113.7